**Geometry (computed, isolated molecules, Å, at the energy minimum)**

25
C11H10O4
C -0.728 -1.469 -2.707
H -0.746 -1.019 -3.689
H -1.541 0.264 -1.728
H 2.800 2.597 2.648
C -1.162 -1.322 -0.338
O 1.120 3.826 0.044
C -1.633 -0.552 0.858
O 2.869 4.545 1.193
C -0.685 -2.623 -0.180
H 0.105 -3.322 -3.397
C 1.195 1.450 2.033
C 0.027 1.091 1.202
H -0.675 -3.071 0.805
H 1.411 0.731 2.810
C -1.181 -0.748 -1.607
O -0.415 1.722 0.259
O -0.508 -0.048 1.628
C -0.249 -2.763 -2.542
H -2.264 0.286 0.573
H 0.140 -4.349 -1.146
C 1.991 2.525 1.934
H 0.498 3.067 0.047
H -2.156 -1.192 1.562
C 2.015 3.713 1.015
C -0.227 -3.341 -1.276
SMILES: O=C(O)/C=C\C(=O)OCc1ccccc1